Conformers, computed (isolated molecules, atoms numbered as in the SMILES, hydrogens last, from a machine-learned potential, ±0.004 eV):

**COC[C@H]1C[N@]1CCl**

conformer,shape,energy above the lowest (eV)
1,C1-O2-C3-C4 179°; O2-C3-C4-C5 -155°; C5-N6-C7-Cl8 -35°,0.000
2,C1-O2-C3-C4 68°; O2-C3-C4-C5 -160°; C5-N6-C7-Cl8 -36°,0.010
3,C1-O2-C3-C4 179°; O2-C3-C4-C5 88°; C5-N6-C7-Cl8 -36°,0.016
4,C1-O2-C3-C4 -70°; O2-C3-C4-C5 98°; C5-N6-C7-Cl8 -36°,0.036
5,C1-O2-C3-C4 -74°; O2-C3-C4-C5 -150°; C5-N6-C7-Cl8 -36°,0.049

**OCC/N=C/C=C/[C@H]1CO1**

conformer,shape,energy above the lowest (eV)
1,H11-O1-C2-C3 47°; O1-C2-C3-N4 -59°; C2-C3-N4-C5 -132°; N4-C5-C6-C7 179°; C6-C7-C8-C9 150°,0.000
2,H11-O1-C2-C3 46°; O1-C2-C3-N4 -58°; C2-C3-N4-C5 -132°; N4-C5-C6-C7 180°; C6-C7-C8-C9 -67°; hydrogen bond O1-H···N4 2.30 Å,0.029
3,H11-O1-C2-C3 62°; O1-C2-C3-N4 -62°; C2-C3-N4-C5 121°; N4-C5-C6-C7 180°; C6-C7-C8-C9 -67°,0.037
4,H11-O1-C2-C3 46°; O1-C2-C3-N4 -59°; C2-C3-N4-C5 -130°; N4-C5-C6-C7 3°; C6-C7-C8-C9 -70°,0.124

**OCC/N=C/C=C\[C@H]1CO1**

conformer,shape,energy above the lowest (eV)
1,H11-O1-C2-C3 46°; O1-C2-C3-N4 -58°; C2-C3-N4-C5 -131°; N4-C5-C6-C7 -179°; C6-C7-C8-C9 151°,0.000
2,H11-O1-C2-C3 45°; O1-C2-C3-N4 -57°; C2-C3-N4-C5 -133°; N4-C5-C6-C7 179°; C6-C7-C8-C9 -83°; hydrogen bond O1-H···N4 2.28 Å,0.024
3,H11-O1-C2-C3 -60°; O1-C2-C3-N4 63°; C2-C3-N4-C5 -122°; N4-C5-C6-C7 -180°; C6-C7-C8-C9 -82°,0.043
4,H11-O1-C2-C3 43°; O1-C2-C3-N4 -58°; C2-C3-N4-C5 -136°; N4-C5-C6-C7 -25°; C6-C7-C8-C9 137°; hydrogen bond O1-H···N4 2.28 Å,0.063
5,H11-O1-C2-C3 -74°; O1-C2-C3-N4 65°; C2-C3-N4-C5 -110°; N4-C5-C6-C7 -37°; C6-C7-C8-C9 -115°; hydrogen bond O1-H···O10 1.97 Å,0.076

**O=CN(CCO)Cc1cccs1**

conformer,shape,energy above the lowest (eV)
1,O1-C2-N3-C4 173°; C2-N3-C4-C5 -106°; N3-C4-C5-O6 56°; C4-C5-O6-H18 -77°; C2-N3-C7-C8 86°,0.000
2,O1-C2-N3-C4 -3°; C2-N3-C4-C5 72°; N3-C4-C5-O6 -84°; C4-C5-O6-H18 38°; C2-N3-C7-C8 -115°; hydrogen bond O6-H···O1 1.89 Å,0.014
3,O1-C2-N3-C4 5°; C2-N3-C4-C5 -80°; N3-C4-C5-O6 76°; C4-C5-O6-H18 -21°; C2-N3-C7-C8 -118°; hydrogen bond O6-H···O1 1.91 Å,0.017
4,O1-C2-N3-C4 1°; C2-N3-C4-C5 -87°; N3-C4-C5-O6 55°; C4-C5-O6-H18 24°; C2-N3-C7-C8 -122°; hydrogen bond O6-H···O1 2.08 Å,0.044
5,O1-C2-N3-C4 2°; C2-N3-C4-C5 -105°; N3-C4-C5-O6 -65°; C4-C5-O6-H18 -65°; C2-N3-C7-C8 -122°,0.092